Geometry, computed (gas phase, Å, at the energy minimum)

26
C6H15N3O2
H -1.5139 2.5747 -0.8966
N -1.7275 1.7305 1.0019
C -2.4092 0.6353 1.6663
H -2.1515 -0.3482 1.2466
C -0.3085 1.7285 1.2519
H 0.8872 -3.7903 0.1972
N 0.4212 0.5632 0.7632
H 1.5449 -3.3487 -1.3943
H -2.1638 0.6388 2.7282
H 1.4794 -0.0755 -2.6504
H -3.4848 0.7681 1.5643
C -2.0466 1.7573 -0.4165
H -3.1180 1.9120 -0.5340
O 0.9468 -1.8041 -0.1578
H 2.5298 -3.1196 0.0738
N 1.7749 -0.9395 -2.2130
H 0.1366 2.5953 0.7709
H 0.3180 -0.3309 1.2127
H -1.7756 0.8242 -0.9287
C 1.5155 -3.0848 -0.3376
H 2.7100 -1.1438 -2.5280
C 1.7064 -0.7894 -0.7901
H -0.1521 1.7896 2.3278
C 1.0420 0.5477 -0.4325
H 2.7095 -0.7954 -0.3410
O 1.1293 1.5050 -1.1841

Structure: CO[C@@H](N)C(=O)NCN(C)C